Enthalpies of isomers of C10H12F2N2, computed (isolated molecules, 298.15 K, ±0.6 kcal/mol)

| isomer | relative enthalpy (kcal/mol) |
| --- | --- |
| C/N=C(\Cc1ccc(N)cc1)C(F)F | 0.0 |
| CN(/C=C/c1ccncc1)CC(F)F | 10.3 |